Computed tautomeric equilibria (gas phase, 298.15 K, from a machine-learned potential, ±0.5 kcal/mol)

tautomer A	tautomer B	ΔH (A to B) (kcal/mol)	ΔG (A to B) (kcal/mol)	B at equilibrium (%)
CN(C=C(O)O)C(O)=CBr	CN(CC(=O)O)C(=O)CBr	-42.5	-42.6	>99
CN(CC(=O)O)C(O)=CBr	CN(CC(=O)O)C(=O)CBr	-20.8	-21.1	>99
CN(C=C(O)O)C(=O)CBr	CN(CC(=O)O)C(=O)CBr	-19.9	-20.4	>99
CC1CCCC1N=C(O)c1cnnnc1	CC1CCCC1NC(=O)c1cnnnc1	-12.0	-12.3	>99